Conformers (computed, isolated molecules, atoms numbered as in the SMILES, hydrogens last, machine-learned potential, ±0.4 kJ/mol)

C(=C/[C@@H]1CC[C@H]2CCCC[C@@H]2C1)/c1cccnc1:

conformer: shape | relative energy (kJ/mol)
- 1: C1-C2-C3-C4 102°; C2-C1-C13-C14 119°; C2 on C3 equatorial; C7 on C6 equatorial; C10 on C11 equatorial; C5 on C6 equatorial; C12 on C11 equatorial | 0.0
- 2: C1-C2-C3-C4 -130°; C2-C1-C13-C14 -39° | 11.1
- 3: C1-C2-C3-C4 -107°; C2-C1-C13-C14 38° | 11.2
- 4: C1-C2-C3-C4 -126°; C2-C1-C13-C14 140° | 15.1

C(=C\[C@@H]1CC[C@@H]2CCCC[C@@H]2C1)/c1cccnc1:

- 1: C1-C2-C3-C4 -121°; C2-C1-C13-C14 -8° | 0.0
- 2: C1-C2-C3-C4 -124°; C2-C1-C13-C14 -6° | 0.8
- 3: C1-C2-C3-C4 -122°; C2-C1-C13-C14 9° | 1.0
- 4: C1-C2-C3-C4 1°; C2-C1-C13-C14 -17° | 2.9
- 5: C1-C2-C3-C4 123°; C2-C1-C13-C14 156° | 4.5